# Calculated heats of reaction (isolated molecules, 298.15 K, ±2 to 5 kJ/mol)

reaction,heat of reaction (kJ/mol),ΔG (kJ/mol)
C#CC1CCCCC(NC(=O)Nc2ccc3nccnc3c2)C1 + nitric acid (O[N+](=O)[O-]) → C#CC1CCCCC(NC(=O)Nc2ccc3nc([N+](=O)[O-])cnc3c2)C1 + water (O),-114,-106
C#CC1CCCCC(S)(NN)C1 + hydrogen ([H][H]) → C=CC1CCCCC(S)(NN)C1,-161,-124
C#CC1CCCCCC1 + chlorine (ClCl) → C#CC1CCCC(Cl)CC1 + hydrogen chloride (Cl),-135,-131
C#CC1CCCCCC1C(F)(F)F + methane (C) → C#CC1CCCCCC1C + fluoroform (FC(F)F),34,26
C#CC1CCCCN1C=O + methane (C) → acetylene (C#C) + CC1CCCCN1C=O,23,23
C#CC1CCCCS1 + methane (C) → acetylene (C#C) + CC1CCCCS1,20,20
C#CC1CCCN1 + chlorine (ClCl) → C#CC1CCC(Cl)N1 + hydrogen chloride (Cl),-150,-147
C#CC1CCCN1C#N + methane (C) → acetylene (C#C) + CC1CCCN1C#N,9,9
C#CC1CCCNC1 + methane (C) → acetylene (C#C) + CC1CCCNC1,31,31
C#CC1CCCOC1C=C + hydrogen bromide (Br) → C#CC1CCCOC1CCBr,-80,-35